Calculated bonds broken and formed (isolated molecules, 298.15 K, bond dissociation enthalpies in kcal/mol, ±0.6 kcal/mol):

CC(=O)Oc1cccc(C=Cc2ccncc2)c1 + hydrogen, [H][H] → acetic acid, CC(=O)O + C(=Cc1ccncc1)c1ccccc1: ΔH -17.8 kcal/mol
  broken: O-C in CC(=O)Oc1cccc(C=Cc2ccncc2)c1 100.0, H-H in hydrogen, [H][H] 104.1
  formed: O-H in acetic acid, CC(=O)O 109.3, C-H in C(=Cc1ccncc1)c1ccccc1 112.6

CC(C)(C)c1cccc(C=CCCl)c1 + hydrogen bromide, Br → CC(C)(C)c1cccc(C=CC(Cl)Br)c1 + hydrogen, [H][H]: ΔH 15.4 kcal/mol
  broken: C-H in CC(C)(C)c1cccc(C=CCCl)c1 79.9, Br-H in hydrogen bromide, Br 87.2
  formed: C-Br in CC(C)(C)c1cccc(C=CC(Cl)Br)c1 47.6, H-H in hydrogen, [H][H] 104.1